**Bonds broken and formed (computed, isolated molecules, 298.15 K, bond dissociation enthalpies in kJ/mol, ±2 kJ/mol)**

CC(C)(C)C1CCN([N+](=O)[O-])C(=O)C1 + Br → CC(C)(C)Br + O=C1CCCCN1[N+](=O)[O-]: ΔH 5 kJ/mol
  broken: C-C in CC(C)(C)C1CCN([N+](=O)[O-])C(=O)C1 354, Br-H in Br 365
  formed: C-Br in CC(C)(C)Br 297, C-H in O=C1CCCCN1[N+](=O)[O-] 417

CC(C)(C)N1CCC(C#N)CC1=O + [H][H] → CC(C)C + N#CC1CCNC(=O)C1: ΔH -60 kJ/mol
  broken: C-N in CC(C)(C)N1CCC(C#N)CC1=O 365, H-H in [H][H] 435
  formed: C-H in CC(C)C 405, N-H in N#CC1CCNC(=O)C1 455

CC(C)(C)N1CCC(CO)CC1=O + Br → CBr + CC(C)N1CCC(CO)CC1=O: ΔH 12 kJ/mol
  broken: C-C in CC(C)(C)N1CCC(CO)CC1=O 343, Br-H in Br 365
  formed: C-Br in CBr 294, C-H in CC(C)N1CCC(CO)CC1=O 402

CC(C)(C)N1CCC(c2ccccc2)CC1=O + ClCl → CC(C)(C)N1CCC(Cl)CC1=O + Clc1ccccc1: ΔH -94 kJ/mol
  broken: C-C in CC(C)(C)N1CCC(c2ccccc2)CC1=O 421, Cl-Cl in ClCl 242
  formed: C-Cl in CC(C)(C)N1CCC(Cl)CC1=O 352, C-Cl in Clc1ccccc1 405